Bond strengths (computed, isolated molecules, 298.15 K, some bonds left out, ±2 kJ/mol)

O=COCc1ccc(F)cc1

bond	radicals formed	bond dissociation enthalpy (kJ/mol)
C-F	O=COCc1cc[c]cc1 + [F]	530
C-H	O=COCc1c[c]c(F)cc1 + [H]	482
C-H	O=COCc1[c]cc(F)cc1 + [H]	473
C-C	[CH2]OC=O + Fc1cc[c]cc1	430
C-O	[CH]=O + [O]Cc1ccc(F)cc1	419
C-H	O=[C]OCc1ccc(F)cc1 + [H]	414
C-H	O=CO[CH]c1ccc(F)cc1 + [H]	364
C-O	[O]C=O + [CH2]c1ccc(F)cc1	331

C#CCCOCOCC(C)=O

bond	radicals formed	bond dissociation enthalpy (kJ/mol)
C-H	[C]#CCCOCOCC(C)=O + [H]	558
C-C	[C]#C + [CH2]COCOCC(C)=O	527
C-H	C#CCCO[CH]OCC(C)=O + [H]	406
C-H	C#CC[CH]OCOCC(C)=O + [H]	404
C-H	C#CCCOCOCC([CH2])=O + [H]	400
C-H	C#C[CH]COCOCC(C)=O + [H]	378
C-O	C#CCC[O] + [CH2]OCC(C)=O	373
C-O	C#CCCO[CH2] + CC(=O)C[O]	368
C-C	C#CCCOCOC[C]=O + [CH3]	361
C-O	C#CC[CH2] + CC(=O)COC[O]	357
C-C	C#CCCOCO[CH2] + C[C]=O	333
C-O	C#CCCOC[O] + [CH2]C(C)=O	326
C-C	C#C[CH2] + [CH2]OCOCC(C)=O	321